Computed positions (Å), a relaxed molecule. Atoms in the order of the SMILES, hydrogens last

COc1ccc(N2C[C@@H]2NC(C)=O)cc1

29
COc1ccc(N2C[C@@H]2NC(C)=O)cc1
C -3.665 3.288 1.717
O -2.880 2.473 2.563
C -1.892 1.746 1.971
C -1.137 0.939 2.822
C -0.114 0.156 2.317
C 0.175 0.164 0.952
N 1.267 -0.590 0.452
C 1.281 -2.037 0.705
C 1.025 -1.486 -0.648
N 2.028 -1.461 -1.659
C 1.891 -2.163 -2.816
C 3.006 -1.995 -3.818
O 0.926 -2.874 -3.028
C -0.575 0.972 0.109
C -1.608 1.763 0.609
H -4.390 3.777 2.360
H -4.188 2.693 0.967
H -3.055 4.044 1.219
H -1.372 0.936 3.877
H 0.471 -0.465 2.982
H 0.436 -2.452 1.239
H 2.251 -2.451 0.936
H 0.023 -1.573 -1.045
H 2.822 -0.868 -1.501
H 2.592 -1.547 -4.719
H 3.386 -2.978 -4.080
H 3.822 -1.375 -3.452
H -0.355 0.987 -0.951
H -2.176 2.377 -0.073

Bonds of each atom but hydrogen, with their lengths:
C1: O2 1.413, H16 1.085, H17 1.091, H18 1.092
O2: C1 1.413, C3 1.362
C3: O2 1.362, C4 1.395, C15 1.391
C4: C3 1.395, C5 1.384, H19 1.081
C5: C4 1.384, C6 1.395, H20 1.082
C6: C5 1.395, N7 1.418, C14 1.388
N7: C6 1.418, C8 1.469, C9 1.439
C8: N7 1.469, C9 1.483, H21 1.082, H22 1.080
C9: N7 1.439, C8 1.483, N10 1.424, H23 1.081
N10: C9 1.424, C11 1.360, H24 1.004
C11: N10 1.360, C12 1.508, O13 1.217
C12: C11 1.508, H25 1.088, H26 1.086, H27 1.088
O13: C11 1.217
C14: C6 1.388, C15 1.394, H28 1.083
C15: C3 1.391, C14 1.394, H29 1.079

Double bond: C11=O13
Aromatic bonds: C3:C4, C3:C15, C4:C5, C5:C6, C6:C14, C14:C15